**Molecules with the same frame of different elements, computed**

Ge12Si14H32: mean bond, hydrogen included 1.96 Å; length 10.6 Å. H32Si26: mean bond, hydrogen included 1.94 Å; length 10.5 Å. C12H32Si14: mean bond, hydrogen included 1.62 Å; length 8.7 Å. C26H32: mean bond, hydrogen included 1.33 Å; length 7.2 Å. Ge26H32: mean bond, hydrogen included 2.00 Å; length 10.8 Å.